**Computed conformers (isolated molecules, atoms numbered as in the SMILES, hydrogens last, ±0.1 kcal/mol)**

CN1C[C@@H]([Si](C)(C)C)[C@@H](COc2csnc2Cl)c2nc[nH]c21

conformer: shape | relative energy (kcal/mol)
- 1: C3-C4-Si5-C6 -176°; C4-C9-C10-O11 -87°; C9-C10-O11-C12 -75°; C10-O11-C12-C13 0° | 0.00
- 2: C3-C4-Si5-C6 54°; C4-C9-C10-O11 51°; C9-C10-O11-C12 86°; C10-O11-C12-C13 10° | 0.02
- 3: C3-C4-Si5-C6 -64°; C4-C9-C10-O11 55°; C9-C10-O11-C12 -178°; C10-O11-C12-C13 -5° | 1.19

C#CCC(=O)c1cccc(C#C)c1

- 1: C2-C3-C4-O5 115°; C3-C4-C6-C7 178° | 0.00
- 2: C2-C3-C4-O5 114°; C3-C4-C6-C7 -2° | 0.21
- 3: C2-C3-C4-O5 0°; C3-C4-C6-C7 -179° | 0.90
- 4: C2-C3-C4-O5 0°; C3-C4-C6-C7 0° | 1.19